# Proton affinities of C#CCCC=S (calculated, gas phase, 298.15 K, from a machine-learned potential, ±1.8 kJ/mol)

| ion formed | atom | proton affinity (kJ/mol) |
| --- | --- | --- |
| C#CCCC=[SH+] | S | 824.3 |